**Electron affinities of radicals (computed, gas phase, 298.15 K, machine-learned potential, ±2 kJ/mol)**

| radical | anion | electron affinity (kJ/mol) |
| --- | --- | --- |
| C=NOC(=O)[CH]C(N)=O | C=NOC(=O)[CH-]C(N)=O | 276 |
| C=NOC(=O)CC([NH])=O | C=NOC(=O)CC([NH-])=O | 312 |
| C=NOC(=O)[CH]C1CO1 | C=NOC(=O)[CH-]C1CO1 | 213 |
| C=NOC(=O)[CH]CC | C=NOC(=O)[CH-]CC | 175 |
| C=NOC(=O)[CH]CC#N | C=NOC(=O)[CH-]CC#N | 237 |
| C=NOC(=O)C[CH]C#N | C=NOC(=O)C[CH-]C#N | 179 |
| C=NOC(=O)[CH]CCO | C=NOC(=O)[CH-]CCO | 217 |
| C=NOC(=O)CCC[O] | C=NOC(=O)CCC[O-] | 205 |
| C=NOC(=O)[CH]CN | C=NOC(=O)[CH-]CN | 193 |
| C=NOC(=O)CC[NH] | C=NOC(=O)CC[NH-] | 107 |